**Reaction enthalpies from bond strengths (computed, gas phase, 298.15 K, bond dissociation enthalpies in kJ/mol, ±3 kJ/mol)**

Fc1ccc(CC(=S)OCc2ccco2)cc1 + water, O -> OCc1ccc(F)cc1 + S=COCc1ccco1: ΔH 84.6 kJ/mol
  broken: C-C in Fc1ccc(CC(=S)OCc2ccco2)cc1 324.0, O-H in water, O 496.4
  formed: C-O in OCc1ccc(F)cc1 337.3, C-H in S=COCc1ccco1 398.5

Fc1ccc(CC(=S)OCc2cccs2)cc1 + hydrogen, [H][H] -> thiophene, c1ccsc1 + COC(=S)Cc1ccc(F)cc1: ΔH -24.9 kJ/mol
  broken: C-C in Fc1ccc(CC(=S)OCc2cccs2)cc1 449.3, H-H in hydrogen, [H][H] 435.4
  formed: C-H in thiophene, c1ccsc1 493.2, C-H in COC(=S)Cc1ccc(F)cc1 416.4